Computed reaction enthalpies from bond strengths (gas phase, 298.15 K, bond dissociation enthalpies in kcal/mol, ±0.5 kcal/mol)

COc1ccc(C=S)cc1 + CCl -> COC + S=Cc1ccc(Cl)cc1: ΔH 6.6 kcal/mol
  broken: O-C in COc1ccc(C=S)cc1 103.4, C-Cl in CCl 83.6
  formed: O-C in COC 83.5, C-Cl in S=Cc1ccc(Cl)cc1 96.9

Clc1cccc2ccccc12 + S -> Sc1ccc2cccc(Cl)c2c1 + [H][H]: ΔH 11.5 kcal/mol
  broken: C-H in Clc1cccc2ccccc12 112.9, S-H in S 90.9
  formed: C-S in Sc1ccc2cccc(Cl)c2c1 88.2, H-H in [H][H] 104.1

C#Cc1cc(SC)n[nH]1 + OO -> CSc1cc(O)[nH]n1 + C#CO: ΔH -42.2 kcal/mol
  broken: C-C in C#Cc1cc(SC)n[nH]1 146.0, O-O in OO 50.1
  formed: C-O in CSc1cc(O)[nH]n1 115.9, C-O in C#CO 122.4